**Bond dissociation enthalpies (calculated, isolated molecules, 298.15 K, machine-learned potential, ±2 kJ/mol)**

CN(C)CCCCCCO

bond: radicals formed; bond dissociation enthalpy (kJ/mol)
O-H: CN(C)CCCCCC[O] + hydrogen atom, [H]; 444
C-H: CN(C)CCCC[CH]CO + hydrogen atom, [H]; 408
C-H: CN(C)C[CH]CCCCO + hydrogen atom, [H]; 407
C-H: CN(C)CC[CH]CCCO + hydrogen atom, [H]; 405
C-O: [CH2]CCCCCN(C)C + hydroxyl radical, [OH]; 401
C-H: CN(C)CCC[CH]CCO + hydrogen atom, [H]; 397
C-H: [CH2]N(C)CCCCCCO + hydrogen atom, [H]; 394
C-H: CN(C)[CH]CCCCCO + hydrogen atom, [H]; 394
C-H: CN(C)CCCCC[CH]O + hydrogen atom, [H]; 384
C-C: [CH2]CCCN(C)C + [CH2]CO; 379
C-C: [CH2]CCN(C)C + [CH2]CCO; 378
C-C: [CH2]CN(C)C + [CH2]CCCO; 378
C-C: [CH2]CCCCN(C)C + [CH2]O; 368
C-C: [CH2]N(C)C + [CH2]CCCCO; 345
C-N: C[N]C + [CH2]CCCCCO; 338
C-N: methyl radical, [CH3] + C[N]CCCCCCO; 327

O=C(O)CC1=CCCS1(=O)=O

C-H: O=C(O)CC1=[C]CCS1(=O)=O + hydrogen atom, [H]; 471
O-H: [O]C(=O)CC1=CCCS1(=O)=O + hydrogen atom, [H]; 465
C-O: O=[C]CC1=CCCS1(=O)=O + hydroxyl radical, [OH]; 458
C-C: [CH2]C(=O)O + O=S1(=O)[C]=CCC1; 437
C-H: O=C(O)CC1=CC[CH]S1(=O)=O + hydrogen atom, [H]; 415
C-H: O=C(O)CC1=C[CH]CS1(=O)=O + hydrogen atom, [H]; 358
C-H: O=C(O)[CH]C1=CCCS1(=O)=O + hydrogen atom, [H]; 354
C-C: O=[C]O + [CH2]C1=CCCS1(=O)=O; 333

CSc1nc(N(C)C)c[nH]1

C-H: CSc1nc(N(C)C)[c][nH]1 + hydrogen atom, [H]; 446
C-N: CSc1n[c]c[nH]1 + C[N]C; 425
C-H: [CH2]Sc1nc(N(C)C)c[nH]1 + hydrogen atom, [H]; 398
C-H: [CH2]N(C)c1c[nH]c(SC)n1 + hydrogen atom, [H]; 383
C-S: C[S] + CN(C)c1c[nH][c]n1; 383
N-H: CSC1=NC(N(C)C)=C[N]1 + hydrogen atom, [H]; 313
C-N: C[N]c1c[nH]c(SC)n1 + methyl radical, [CH3]; 279
C-S: methyl radical, [CH3] + CN(C)c1c[nH]c([S])n1; 246

CC(C)CC(O)CCO

O-H: CC(C)CC([O])CCO + hydrogen atom, [H]; 445
O-H: CC(C)CC(O)CC[O] + hydrogen atom, [H]; 442
C-H: [CH2]C(C)CC(O)CCO + hydrogen atom, [H]; 425
C-H: CC(C)CC(O)[CH]CO + hydrogen atom, [H]; 423
C-H: CC(C)[CH]C(O)CCO + hydrogen atom, [H]; 420
C-H: C[C](C)CC(O)CCO + hydrogen atom, [H]; 410
C-O: CC(C)C[CH]CCO + hydroxyl radical, [OH]; 408
C-H: CC(C)CC(O)C[CH]O + hydrogen atom, [H]; 399
C-O: [CH2]CC(O)CC(C)C + hydroxyl radical, [OH]; 399
C-H: CC(C)C[C](O)CCO + hydrogen atom, [H]; 387
C-C: [CH2]C(O)CC(C)C + [CH2]O; 372
C-C: isopropyl radical, C[CH]C + [CH2]C(O)CCO; 371
C-C: CC(C)C[CH]O + [CH2]CO; 370
C-C: methyl radical, [CH3] + C[CH]CC(O)CCO; 370
C-C: [CH2]C(C)C + O[CH]CCO; 357

N#Cc1nc(C(=O)O)co1

C-C: [C]#N + O=C(O)c1co[c]n1; 554
C-H: N#Cc1nc(C(=O)O)[c]o1 + hydrogen atom, [H]; 516
O-H: N#Cc1nc(C([O])=O)co1 + hydrogen atom, [H]; 468
C-C: N#Cc1n[c]co1 + O=[C]O; 462
C-O: N#Cc1nc([C]=O)co1 + hydroxyl radical, [OH]; 461

CC(=O)c1cnc2ccnnc2c1

C-H: CC(=O)c1cnc2[c]cnnc2c1 + hydrogen atom, [H]; 476
C-H: CC(=O)c1[c]c2nnccc2nc1 + hydrogen atom, [H]; 476
C-H: CC(=O)c1cnc2c[c]nnc2c1 + hydrogen atom, [H]; 464
C-H: CC(=O)c1[c]nc2ccnnc2c1 + hydrogen atom, [H]; 446
C-C: acetyl radical, C[C]=O + [c]1cnc2ccnnc2c1; 409
C-H: [CH2]C(=O)c1cnc2ccnnc2c1 + hydrogen atom, [H]; 404
C-C: methyl radical, [CH3] + O=[C]c1cnc2ccnnc2c1; 361

CC(=O)C1CCCC(C=O)C1

C-H: CC(=O)C1[CH]C(C=O)CCC1 + hydrogen atom, [H]; 419
C-H: CC(=O)C1[CH]CCC(C=O)C1 + hydrogen atom, [H]; 418
C-H: CC(=O)C1CC[CH]C(C=O)C1 + hydrogen atom, [H]; 415
C-H: CC(=O)C1C[CH]CC(C=O)C1 + hydrogen atom, [H]; 414
C-H: [CH2]C(=O)C1CCCC(C=O)C1 + hydrogen atom, [H]; 402
C-H: CC(=O)C1CCCC([C]=O)C1 + hydrogen atom, [H]; 374
C-H: CC(=O)[C]1CCCC(C=O)C1 + hydrogen atom, [H]; 373
C-H: CC(=O)C1CCC[C](C=O)C1 + hydrogen atom, [H]; 363
C-C: methyl radical, [CH3] + O=[C]C1CCCC(C=O)C1; 353
C-C: CC(=O)C1C[CH]CCC1 + formyl radical, [CH]=O; 347
C-C: acetyl radical, C[C]=O + O=CC1C[CH]CCC1; 345

CC(OS(C)(=O)=O)C1CCC1

C-H: [CH2]S(=O)(=O)OC(C)C1CCC1 + hydrogen atom, [H]; 440
C-H: [CH2]C(OS(C)(=O)=O)C1CCC1 + hydrogen atom, [H]; 432
C-H: CC(OS(C)(=O)=O)C1[CH]CC1 + hydrogen atom, [H]; 421
C-H: CC(OS(C)(=O)=O)C1C[CH]C1 + hydrogen atom, [H]; 418
C-H: CC(OS(C)(=O)=O)[C]1CCC1 + hydrogen atom, [H]; 415
C-H: C[C](OS(C)(=O)=O)C1CCC1 + hydrogen atom, [H]; 413
C-C: C[CH]OS(C)(=O)=O + [CH]1CCC1; 382
C-C: methyl radical, [CH3] + CS(=O)(=O)O[CH]C1CCC1; 382
C-O: C[CH]C1CCC1 + CS([O])(=O)=O; 377
O-S: CC([O])C1CCC1 + C[S](=O)=O; 348
C-S: CC(O[S](=O)=O)C1CCC1 + methyl radical, [CH3]; 327